Distorted molecules: computed positions (Å) and forces (meV/Å, ±9); atoms in the order of the SMILES, hydrogens last

CC(C)(C)C/C(O)=C/C(N)=O:

Energy above the relaxed shape: 950 meV

C1: at (2.187, 1.069, 1.478); force (6799, -2030, -1921)
C2: at (1.406, 0.168, 0.624); force (-1799, -273, -260)
C3: at (1.632, -1.306, 0.950); force (143, 143, 137)
C4: at (1.640, 0.405, -0.865); force (156, 139, 130)
C5: at (-0.014, 0.622, 1.026); force (-887, -413, -370)
C6: at (-1.133, -0.128, 0.378); force (-122, 77, 75)
O7: at (-1.428, -1.283, 0.969); force (4, -16, -2)
C8: at (-1.795, 0.319, -0.719); force (-21, -33, -40)
C9: at (-2.857, -0.476, -1.309); force (-14, -17, -5)
N10: at (-3.468, 0.026, -2.410); force (9, -14, 23)
O11: at (-3.212, -1.570, -0.843); force (14, 34, -20)
H12: at (2.255, 2.079, 1.219); force (-715, 1645, -205)
H13: at (3.418, 0.751, 1.171); force (-2853, 839, 808)
H14: at (2.259, 0.858, 2.498); force (-705, -122, 1637)
H15: at (0.985, -1.950, 0.359); force (-17, 51, -9)
H16: at (2.668, -1.574, 0.741); force (20, 26, 6)
H17: at (1.431, -1.510, 2.003); force (-5, -4, -6)
H18: at (0.950, -0.179, -1.474); force (-8, -2, 63)
H19: at (1.509, 1.459, -1.118); force (-5, -8, -10)
H20: at (2.657, 0.118, -1.136); force (6, 17, 32)
H21: at (-0.124, 0.510, 2.106); force (-1, -18, -38)
H22: at (-0.118, 1.680, 0.783); force (7, -30, -12)
H23: at (-2.171, -1.675, 0.439); force (-1, -4, -8)
H24: at (-1.523, 1.270, -1.149); force (4, 10, -2)
H25: at (-3.179, 0.891, -2.822); force (2, 4, -2)
H26: at (-4.187, -0.519, -2.846); force (-9, -4, -1)

CC#CCc1cccc(B(O)O)c1:

Energy above the relaxed shape: 508 meV

C1: at (-3.173, 1.026, 3.349); force (619, -1218, 40)
C2: at (-2.220, 0.136, 2.692); force (3257, -2730, -2501)
C3: at (-1.381, -0.597, 2.101); force (-3644, 2710, 2232)
C4: at (-0.503, -1.497, 1.369); force (1196, -494, 1566)
C5: at (0.442, -0.726, 0.485); force (-191, -341, -566)
C6: at (1.548, -0.065, 1.014); force (121, 320, 404)
C7: at (2.394, 0.666, 0.171); force (518, 35, 1494)
C8: at (2.184, 0.725, -1.181); force (-653, -787, 565)
C9: at (1.108, 0.033, -1.706); force (-1663, -516, -1849)
B10: at (0.812, 0.070, -3.261); force (428, 119, 42)
O11: at (-0.268, -0.624, -3.767); force (908, 64, 3054)
O12: at (1.690, 0.799, -4.050); force (-62, -379, 2722)
C13: at (0.199, -0.676, -0.899); force (869, 288, 1104)
H14: at (-3.198, 0.738, 4.385); force (-239, 160, 529)
H15: at (-2.845, 2.028, 3.256); force (134, 1064, -33)
H16: at (-4.144, 0.892, 2.921); force (-620, 93, -210)
H17: at (-1.072, -2.245, 0.830); force (-119, 23, -262)
H18: at (0.099, -2.073, 2.149); force (-599, 579, -966)
H19: at (1.738, -0.071, 2.107); force (-160, -96, -882)
H20: at (3.248, 1.174, 0.618); force (-194, -63, -125)
H21: at (2.848, 1.244, -1.806); force (656, 612, -764)
H22: at (-0.416, -0.520, -4.661); force (-450, 280, -2800)
H23: at (1.484, 0.788, -4.942); force (-478, 26, -2496)
H24: at (-0.681, -1.202, -1.268); force (370, 252, -299)

CC(=O)NC[C@@](N)(O)C(N)=O:

Energy above the relaxed shape: 4536 meV

C1: at (-2.618, 0.640, 1.713); force (-2584, 6764, -1016)
C2: at (-1.468, 1.078, 0.959); force (6640, -440, -3465)
O3: at (-1.294, 1.991, 0.039); force (-1632, -2926, 3943)
N4: at (-0.268, 0.222, 1.251); force (-3307, 2582, -98)
C5: at (1.048, 0.573, 0.658); force (-8959, -2085, -8776)
C6: at (1.340, -0.663, -0.436); force (-1778, -667, 987)
N7: at (2.568, -0.418, -0.949); force (6015, -756, -624)
O8: at (1.194, -1.920, 0.311); force (-494, -823, -2414)
C9: at (0.501, -0.836, -1.735); force (-4894, -535, 678)
N10: at (-0.383, 0.272, -1.931); force (174, -3952, -4817)
O11: at (0.356, -1.998, -2.282); force (1285, 4192, 1254)
H12: at (-2.533, -0.214, 2.254); force (-67, -2453, 1144)
H13: at (-2.752, 1.580, 2.413); force (252, -1883, -549)
H14: at (-3.492, 0.905, 1.048); force (514, -1412, 739)
H15: at (-0.485, -0.678, 1.740); force (980, 1331, -861)
H16: at (0.963, 1.470, 0.009); force (488, -285, 1411)
H17: at (1.687, 0.348, 1.272); force (7256, -995, 6547)
H18: at (2.825, -1.060, -1.772); force (-429, 1204, 1888)
H19: at (3.381, -0.469, -0.208); force (-2166, 63, -1982)
H20: at (0.988, -2.618, -0.447); force (582, 2016, 2120)
H21: at (-1.022, 0.144, -2.924); force (2283, 801, 4204)
H22: at (-0.532, 0.986, -1.226); force (-160, 262, -314)

C=C(C)c1cccc(/C=C\C(N)=O)c1:

Energy above the relaxed shape: 799 meV

C1: at (-2.720, 0.627, 0.082); force (3850, -1730, -1623)
C2: at (-1.805, 0.990, 0.989); force (669, 580, 505)
C3: at (-2.206, 1.896, 2.145); force (102, -2375, 567)
C4: at (-0.346, 0.610, 0.917); force (-148, 2556, 1533)
C5: at (0.642, 1.386, 1.603); force (-945, -1306, -903)
C6: at (1.985, 0.979, 1.536); force (-842, 3122, 1568)
C7: at (2.349, -0.045, 0.791); force (638, -4662, -2977)
C8: at (1.375, -0.870, 0.048); force (1722, 2810, 2115)
C9: at (1.801, -2.006, -0.719); force (464, -442, 697)
C10: at (1.285, -2.424, -1.852); force (-1181, -96, -2234)
C11: at (0.208, -1.694, -2.661); force (53, -2269, 446)
N12: at (0.469, -0.416, -2.959); force (-2964, 491, -1889)
O13: at (-0.766, -2.337, -3.065); force (813, 1051, 318)
C14: at (0.076, -0.459, 0.194); force (-1288, -2662, -1614)
H15: at (-2.386, 0.031, -0.829); force (-722, 775, 1314)
H16: at (-3.691, 0.892, 0.173); force (-2836, 759, 190)
H17: at (-3.269, 1.994, 2.162); force (-709, 32, 92)
H18: at (-1.802, 2.856, 2.098); force (840, 1592, -316)
H19: at (-1.869, 1.457, 3.112); force (-279, 250, -589)
H20: at (0.340, 2.250, 2.154); force (37, 296, 293)
H21: at (2.742, 1.587, 2.033); force (-230, -252, -2)
H22: at (3.393, -0.393, 0.721); force (-497, 447, 141)
H23: at (2.566, -2.625, -0.294); force (409, -118, 303)
H24: at (1.590, -3.361, -2.329); force (-45, 378, 329)
H25: at (1.139, 0.110, -2.506); force (1488, 837, 1100)
H26: at (-0.334, 0.108, -3.358); force (1092, -637, 395)
H27: at (-0.700, -1.118, -0.254); force (506, 572, 239)

CSC/C(O)=C/c1ccccc1:

Energy above the relaxed shape: 4132 meV

C1: at (-2.588, -2.132, 1.653); force (2565, 4146, 852)
S2: at (-1.348, -3.397, 1.377); force (0, -93, 1296)
C3: at (0.241, -2.437, 1.559); force (-5956, 7618, 2396)
C4: at (0.225, -1.377, 0.491); force (-277, -4102, -1215)
O5: at (-0.056, -1.905, -0.712); force (-716, -1076, -1787)
C6: at (0.576, -0.148, 0.645); force (1093, 5175, 2316)
C7: at (0.737, 1.047, -0.283); force (-1908, -8201, -911)
C8: at (0.850, 2.236, 0.134); force (4548, 9737, 3310)
C9: at (1.266, 3.474, -0.769); force (-2417, -5345, 3236)
C10: at (1.166, 3.114, -2.054); force (-90, 2072, -1751)
C11: at (0.888, 1.855, -2.543); force (-1128, -2559, -1620)
C12: at (0.643, 0.773, -1.619); force (788, 1186, -5995)
H13: at (-2.445, -1.420, 2.684); force (-380, -2378, -2675)
H14: at (-2.438, -1.409, 0.793); force (-213, -445, 1032)
H15: at (-3.560, -2.471, 1.530); force (-1665, -1031, 249)
H16: at (0.805, -3.187, 1.372); force (4872, -4326, -565)
H17: at (0.283, -1.675, 2.491); force (230, -2954, -1144)
H18: at (-0.533, -2.791, -0.655); force (809, 1656, 497)
H19: at (0.724, 0.185, 1.709); force (53, -614, -981)
H20: at (1.206, 2.352, 1.208); force (-1224, 82, -1061)
H21: at (1.353, 4.452, -0.372); force (235, 539, 230)
H22: at (1.174, 3.930, -2.743); force (469, 298, -789)
H23: at (0.769, 1.739, -3.775); force (395, 48, 3659)
H24: at (0.512, -0.187, -2.167); force (-79, 568, 1423)

CC(=O)C[C@@H]1C=CCC[C@H]1C(N)=O:

Energy above the relaxed shape: 9524 meV

C1: at (1.919, -1.853, -1.456); force (8224, -7122, 2551)
C2: at (1.074, -0.842, -1.696); force (-4308, 910, -219)
O3: at (0.035, -1.187, -2.191); force (-3277, 105, -2199)
C4: at (1.115, 0.468, -1.155); force (5348, 6024, -264)
C5: at (0.422, 0.776, 0.089); force (2931, -398, 5097)
C6: at (1.251, -0.097, 1.246); force (-10019, 315, 685)
C7: at (0.571, -0.697, 2.313); force (8636, 3809, -7079)
C8: at (-0.699, -0.703, 2.469); force (-15371, 1691, 2716)
C9: at (-1.679, 0.433, 1.647); force (20961, 62, -202)
C10: at (-1.040, 0.580, 0.045); force (303, -4809, 4887)
C11: at (-1.693, 1.682, -0.663); force (-772, -5587, -3831)
N12: at (-2.282, 1.113, -1.871); force (2771, -1699, 2606)
O13: at (-1.593, 2.801, -0.351); force (-372, 3531, 818)
H14: at (2.886, -1.646, -1.925); force (489, 627, 331)
H15: at (1.883, -2.943, -1.889); force (-1547, 2213, 630)
H16: at (2.243, -2.053, -0.326); force (-882, 893, -2158)
H17: at (2.289, 0.904, -0.863); force (-2784, -1654, -1184)
H18: at (0.786, 1.308, -1.801); force (129, -1097, -712)
H19: at (0.753, 1.796, 0.436); force (-741, -579, -751)
H20: at (2.211, -0.090, 1.228); force (6051, 113, -367)
H21: at (1.260, -1.046, 2.911); force (2750, -2390, 3801)
H22: at (-1.158, -0.291, 3.539); force (1659, -1727, -1909)
H23: at (-1.262, -1.634, 2.244); force (650, 12, 585)
H24: at (-1.242, 1.378, 2.140); force (-796, -959, -749)
H25: at (-2.518, 0.585, 1.558); force (-15793, 940, -765)
H26: at (-0.972, -0.625, -0.223); force (-1640, 3074, -414)
H27: at (-2.433, 1.915, -2.430); force (-99, 110, -1825)
H28: at (-1.604, 0.176, -2.107); force (-2506, 3593, -78)

CS/C=C\[C@@H](O)Cc1ccccc1:

Energy above the relaxed shape: 10000 meV

C1: at (1.522, 4.594, 0.797); force (11837, -8953, -86)
S2: at (0.986, 2.799, 0.846); force (1583, 1326, -1101)
C3: at (1.693, 2.395, -0.725); force (262, -595, -4778)
C4: at (1.210, 1.358, -1.581); force (2238, 3840, 3321)
C5: at (0.189, 0.499, -1.033); force (-1203, -2888, 143)
O6: at (-0.368, -0.111, -2.142); force (-2085, -888, -3469)
C7: at (0.745, -0.699, -0.254); force (-2795, 3902, 5625)
C8: at (-0.416, -1.727, 0.207); force (6623, 21163, 11638)
C9: at (-1.008, -1.218, 1.393); force (-6345, -4187, 3025)
C10: at (-2.145, -2.259, 1.884); force (5891, 3871, -3640)
C11: at (-2.278, -3.430, 1.118); force (2081, 5425, 3948)
C12: at (-1.572, -3.728, 0.113); force (5294, 1069, -6967)
C13: at (-0.546, -2.602, -0.500); force (-5281, -21892, -9416)
H14: at (1.345, 4.919, 1.654); force (-590, 2291, 8215)
H15: at (0.895, 5.054, 0.386); force (-8589, 6571, -7941)
H16: at (2.715, 4.828, 0.538); force (-3501, -912, 373)
H17: at (2.441, 3.126, -1.369); force (-1699, -1593, 2531)
H18: at (1.699, 1.207, -2.534); force (-281, -192, 80)
H19: at (-0.579, 1.070, -0.476); force (438, -159, 111)
H20: at (-0.968, -0.900, -2.108); force (1010, 1419, 1101)
H21: at (1.430, -1.155, -0.773); force (3534, -2531, -3215)
H22: at (1.330, -0.198, 0.629); force (-1161, -1313, -911)
H23: at (-1.077, -0.218, 1.963); force (1013, -1682, -1552)
H24: at (-2.738, -1.953, 2.652); force (-1663, 419, 1997)
H25: at (-3.091, -3.890, 1.139); force (-6781, -4573, 1564)
H26: at (-1.816, -4.647, -0.409); force (321, 237, -394)
H27: at (0.100, -3.046, -1.252); force (-147, 821, -200)